Computed conformers (isolated molecules, atoms numbered as in the SMILES, hydrogens last, ±0.004 eV)

CCOc1nnccc1Cc1cnc2ccccc2c1

conformer	shape	energy above the lowest (eV)
1	C1-C2-O3-C4 -174°; C2-O3-C4-N5 -5°; C8-C9-C10-C11 107°; C9-C10-C11-C12 -71°	0.000
2	C1-C2-O3-C4 176°; C2-O3-C4-N5 3°; C8-C9-C10-C11 -114°; C9-C10-C11-C12 -130°	0.006
3	C1-C2-O3-C4 -79°; C2-O3-C4-N5 -7°; C8-C9-C10-C11 106°; C9-C10-C11-C12 -73°	0.017
4	C1-C2-O3-C4 -81°; C2-O3-C4-N5 -1°; C8-C9-C10-C11 -3°; C9-C10-C11-C12 -79°	0.024

CCOc1nnccc1N[C@]12CCCCC[C@@H]1CCO2

conformer	shape	energy above the lowest (eV)
1	C1-C2-O3-C4 180°; C2-O3-C4-N5 0°; C8-C9-N10-C11 -29°; C9-N10-C11-C12 -53°	0.000
2	C1-C2-O3-C4 -81°; C2-O3-C4-N5 -2°; C8-C9-N10-C11 -28°; C9-N10-C11-C12 -55°	0.021
3	C1-C2-O3-C4 -79°; C2-O3-C4-N5 -2°; C8-C9-N10-C11 -17°; C9-N10-C11-C12 -59°	0.084

CCOc1nnccc1NCSc1cccnc1NN

conformer	shape	energy above the lowest (eV)
1	C1-C2-O3-C4 179°; C2-O3-C4-N5 5°; C8-C9-N10-C11 -30°; C9-N10-C11-S12 -61°; N10-C11-S12-C13 -45°	0.000
2	C1-C2-O3-C4 -83°; C2-O3-C4-N5 -1°; C8-C9-N10-C11 19°; C9-N10-C11-S12 59°; N10-C11-S12-C13 25°	0.014
3	C1-C2-O3-C4 176°; C2-O3-C4-N5 3°; C8-C9-N10-C11 -36°; C9-N10-C11-S12 -91°; N10-C11-S12-C13 50°	0.032
4	C1-C2-O3-C4 -79°; C2-O3-C4-N5 -2°; C8-C9-N10-C11 -24°; C9-N10-C11-S12 -88°; N10-C11-S12-C13 61°	0.035
5	C1-C2-O3-C4 175°; C2-O3-C4-N5 3°; C8-C9-N10-C11 -21°; C9-N10-C11-S12 -68°; N10-C11-S12-C13 -99°	0.085